**Proton affinities, calculated (isolated molecules, 298.15 K, ±2 kJ/mol)**

O=C(O)N(Cc1ccccc1)c1ccc(Cl)cc1:

ion formed: atom, proton affinity (kJ/mol)
OC(=[OH+])N(Cc1ccccc1)c1ccc(Cl)cc1: O, 885

O=C(O)N(Cc1ccccc1)c1ccc(F)cc1:

OC(=[OH+])N(Cc1ccccc1)c1ccc(F)cc1: O, 886
O=C([OH2+])N(Cc1ccccc1)c1ccc(F)cc1: O, 766

O=C(O)N(Cl)Cc1ccccc1:

OC(=[OH+])N(Cl)Cc1ccccc1: O, 851
O=C([OH2+])N(Cl)Cc1ccccc1: O, 732

O=C(O)N(Cl)c1ccc(F)cc1:

OC(=[OH+])N(Cl)c1ccc(F)cc1: O, 842
O=C([OH2+])N(Cl)c1ccc(F)cc1: O, 716

O=C(O)N(F)[SiH3]:

O=C([OH2+])N(F)[SiH3]: O, 696

O=C(O)N(O)B(O)O:

OB(O)N(O)C(O)=[OH+]: O, 836
O=C([OH2+])N(O)B(O)O: O, 730